Electron affinities of radicals, calculated (isolated molecules, 298.15 K, from a machine-learned potential, ±0.5 kcal/mol)

{"radical": "C#C[CH]C(=O)C=C", "anion": "C#C[CH-]C(=O)C=C", "electron_affinity_kcal_per_mol": 52.1}
{"radical": "C#C[CH]C(=O)C=CCC=C", "anion": "C#C[CH-]C(=O)C=CCC=C", "electron_affinity_kcal_per_mol": 52.3}
{"radical": "C#CCC(=O)C=CCC[O]", "anion": "C#CCC(=O)C=CCC[O-]", "electron_affinity_kcal_per_mol": 55.4}
{"radical": "C#C[CH]C(=O)C=CCCO", "anion": "C#C[CH-]C(=O)C=CCCO", "electron_affinity_kcal_per_mol": 56.4}
{"radical": "C#C[CH]C(=O)C=CCF", "anion": "C#C[CH-]C(=O)C=CCF", "electron_affinity_kcal_per_mol": 56.6}
{"radical": "C#C[CH]C(=O)C=CCCl", "anion": "C#C[CH-]C(=O)C=CCCl", "electron_affinity_kcal_per_mol": 57.0}
{"radical": "[C]#CCC(=O)C=C", "anion": "[C-]#CCC(=O)C=C", "electron_affinity_kcal_per_mol": 75.8}
{"radical": "C#C[CH]C(=O)C=CC(=O)O", "anion": "C#C[CH-]C(=O)C=CC(=O)O", "electron_affinity_kcal_per_mol": 76.9}
{"radical": "[C]#CCC(=O)C=CCC=C", "anion": "[C-]#CCC(=O)C=CCC=C", "electron_affinity_kcal_per_mol": 77.6}
{"radical": "[C]#CCC(=O)C=CCF", "anion": "[C-]#CCC(=O)C=CCF", "electron_affinity_kcal_per_mol": 77.8}
{"radical": "[C]#CCC(=O)C=CCCl", "anion": "[C-]#CCC(=O)C=CCCl", "electron_affinity_kcal_per_mol": 79.0}
{"radical": "[C]#CCC(=O)C=CC(=O)O", "anion": "[C-]#CCC(=O)C=CC(=O)O", "electron_affinity_kcal_per_mol": 84.9}
{"radical": "[C]#CCC(=O)C=CCCO", "anion": "[C-]#CCC(=O)C=CCCO", "electron_affinity_kcal_per_mol": 86.6}
{"radical": "C#CCC(=O)C=CC([O])=O", "anion": "C#CCC(=O)C=CC(=O)[O-]", "electron_affinity_kcal_per_mol": 91.0}